Enthalpies of isomers, computed (gas phase, 298.15 K):

C4H5N3O (±0.18 kcal/mol):

isomer: relative enthalpy (kcal/mol)
CC(=O)/C=C/N=[N+]=[N-]: 0.0
CC(=O)/C=C\N=[N+]=[N-]: 2.1

C6H13FSi (±0.18 kcal/mol):

C/C(F)=C/[Si](C)(C)C: 0.0
C/C(F)=C\[Si](C)(C)C: 1.1

C11H9F5O (±0.7 kcal/mol):

O=C[C@@H](Cc1ccc(C(F)(F)F)cc1)C(F)F: 0.0
FC(F)CO/C=C/c1ccc(C(F)(F)F)cc1: 15.4

C4H5FO2 (±0.17 kcal/mol):

COC(=O)/C=C/F: 0.0
COC(=O)/C=C\F: 3.0

C12H11F2NO2 (±0.7 kcal/mol):

CC(=O)O[C@@H](CC(F)F)c1ccc(C#N)cc1: 0.0
O=[N+]([O-])c1ccc(/C=C(/C(F)F)C2CC2)cc1: 98.3

C12H13NO2 (±0.7 kcal/mol):

N#Cc1ccc([C@@H](O)/C=C\CCO)cc1: 0.0
COC[C@@H](O)/C=C/c1ccc(C#N)cc1: 6.8
COc1ccc([C@@H](O)/C=C/CC#N)cc1: 8.7
COC/C=C/[C@@H](O)c1ccc(C#N)cc1: 12.0